Reaction enthalpies from bond strengths (computed, isolated molecules, 298.15 K, bond dissociation enthalpies in kJ/mol, from a machine-learned potential, ±2 kJ/mol):

C=Cc1ccncc1S + CCl -> C + C=Cc1c(S)cncc1Cl: ΔH -8.0 kJ/mol
  broken: H-C in C=Cc1ccncc1S 472.0, C-Cl in CCl 349.7
  formed: H-C in C 438.0, C-Cl in C=Cc1c(S)cncc1Cl 391.7

CN(C)CC=Cc1cccc(C2CC2)c1 + CCl -> Cc1cccc(C=CCN(C)C)c1 + ClC1CC1: ΔH 5.1 kJ/mol
  broken: C-C in CN(C)CC=Cc1cccc(C2CC2)c1 470.4, C-Cl in CCl 349.7
  formed: C-C in Cc1cccc(C=CCN(C)C)c1 431.2, C-Cl in ClC1CC1 383.8